Conformers, calculated (isolated molecules, atoms numbered as in the SMILES, hydrogens last, machine-learned potential, ±0.1 kcal/mol):

OB(O)c1cccc(/C=C/[C@H]2CO2)c1

conformer	shape	energy above the lowest (kcal/mol)
1	H15-O1-B2-O3 0°; O1-B2-O3-H16 -179°; O1-B2-C4-C5 -176°; C7-C8-C9-C10 -174°; C9-C10-C11-C12 152°	0.00
2	H15-O1-B2-O3 1°; O1-B2-O3-H16 -178°; O1-B2-C4-C5 -174°; C7-C8-C9-C10 7°; C9-C10-C11-C12 -68°	0.74
3	H15-O1-B2-O3 0°; O1-B2-O3-H16 0°; O1-B2-C4-C5 180°; C7-C8-C9-C10 -5°; C9-C10-C11-C12 152°	1.94
4	H15-O1-B2-O3 -174°; O1-B2-O3-H16 -175°; O1-B2-C4-C5 -151°; C7-C8-C9-C10 -2°; C9-C10-C11-C12 153°	2.64

OB(O)c1cccc(/C=C\[C@H]2CO2)c1

conformer	shape	energy above the lowest (kcal/mol)
1	H15-O1-B2-O3 179°; O1-B2-O3-H16 0°; O1-B2-C4-C5 -4°; C7-C8-C9-C10 41°; C9-C10-C11-C12 172°	0.00
2	H15-O1-B2-O3 0°; O1-B2-O3-H16 180°; O1-B2-C4-C5 -2°; C7-C8-C9-C10 41°; C9-C10-C11-C12 169°	0.11
3	H15-O1-B2-O3 0°; O1-B2-O3-H16 0°; O1-B2-C4-C5 0°; C7-C8-C9-C10 41°; C9-C10-C11-C12 170°	1.98

OB(O)c1cccc(/C=C/CCl)c1

conformer	shape	energy above the lowest (kcal/mol)
1	H14-O1-B2-O3 0°; O1-B2-O3-H15 -179°; O1-B2-C4-C5 -178°; C7-C8-C9-C10 4°; C9-C10-C11-Cl12 117°	0.00
2	H14-O1-B2-O3 -1°; O1-B2-O3-H15 178°; O1-B2-C4-C5 174°; C7-C8-C9-C10 17°; C9-C10-C11-Cl12 118°	0.04
3	H14-O1-B2-O3 0°; O1-B2-O3-H15 0°; O1-B2-C4-C5 -179°; C7-C8-C9-C10 -2°; C9-C10-C11-Cl12 117°	1.92
4	H14-O1-B2-O3 0°; O1-B2-O3-H15 0°; O1-B2-C4-C5 0°; C7-C8-C9-C10 -166°; C9-C10-C11-Cl12 -116°	1.99

OB(O)c1cccc(/C=C/F)c1

conformer	shape	energy above the lowest (kcal/mol)
1	H13-O1-B2-O3 0°; O1-B2-O3-H14 -180°; O1-B2-C4-C5 -178°; C7-C8-C9-C10 -167°	0.00
2	H13-O1-B2-O3 -179°; O1-B2-O3-H14 0°; O1-B2-C4-C5 1°; C7-C8-C9-C10 -14°	0.12
3	H13-O1-B2-O3 -178°; O1-B2-O3-H14 0°; O1-B2-C4-C5 -173°; C7-C8-C9-C10 -152°	0.34

OB(O)c1cccc(/C=C\c2ccco2)c1

conformer	shape	energy above the lowest (kcal/mol)
1	H17-O1-B2-O3 -1°; O1-B2-O3-H18 177°; O1-B2-C4-C5 -11°; C7-C8-C9-C10 -141°; C9-C10-C11-C12 18°	0.00
2	H17-O1-B2-O3 -1°; O1-B2-O3-H18 180°; O1-B2-C4-C5 179°; C7-C8-C9-C10 -142°; C9-C10-C11-C12 -172°	0.93
3	H17-O1-B2-O3 0°; O1-B2-O3-H18 1°; O1-B2-C4-C5 1°; C7-C8-C9-C10 133°; C9-C10-C11-C12 -12°	2.54
4	H17-O1-B2-O3 0°; O1-B2-O3-H18 -1°; O1-B2-C4-C5 -1°; C7-C8-C9-C10 43°; C9-C10-C11-C12 -173°	3.00

OB(O)c1cccc(/C=C/c2ccncc2)c1

conformer	shape	energy above the lowest (kcal/mol)
1	H18-O1-B2-O3 -1°; O1-B2-O3-H19 178°; O1-B2-C4-C5 175°; C7-C8-C9-C10 1°; C9-C10-C11-C12 3°	0.00
2	H18-O1-B2-O3 1°; O1-B2-O3-H19 -179°; O1-B2-C4-C5 -177°; C7-C8-C9-C10 168°; C9-C10-C11-C12 -14°	0.01
3	H18-O1-B2-O3 -1°; O1-B2-O3-H19 178°; O1-B2-C4-C5 174°; C7-C8-C9-C10 16°; C9-C10-C11-C12 -166°	0.05